# Conformers of O=C(c1cccnc1)[C@@H]1CN[C@@H]2CCC[C@@H](CC3CNCNC3)[C@@H]21 (computed, gas phase, atoms numbered as in the SMILES, hydrogens last, ±0.1 kcal/mol)

conformer: shape | energy above the lowest (kcal/mol)
1: O1-C2-C3-C4 -1°; O1-C2-C9-C10 23°; C15-C16-C17-C18 -70°; C16-C17-C18-C19 175°; N11 on C12 axial; C17 on C16 equatorial; C9 on C24 equatorial; C17 on C18 equatorial | 0.00
2: O1-C2-C3-C4 -5°; O1-C2-C9-C10 27°; C15-C16-C17-C18 -100°; C16-C17-C18-C19 62°; N11 on C12 axial; C17 on C16 equatorial; C9 on C24 equatorial; C17 on C18 equatorial | 0.25
3: O1-C2-C3-C4 173°; O1-C2-C9-C10 26°; C15-C16-C17-C18 -100°; C16-C17-C18-C19 62°; N11 on C12 axial; C17 on C16 equatorial; C9 on C24 equatorial; C17 on C18 equatorial | 0.99
4: O1-C2-C3-C4 0°; O1-C2-C9-C10 33°; C15-C16-C17-C18 89°; C16-C17-C18-C19 170°; N11 on C12 axial; C17 on C16 equatorial; C9 on C24 equatorial; C17 on C18 equatorial | 1.12
5: O1-C2-C3-C4 12°; O1-C2-C9-C10 70°; C15-C16-C17-C18 75°; C16-C17-C18-C19 166° | 4.14